## Conformers (calculated, gas phase, atoms numbered as in the SMILES, hydrogens last, machine-learned potential, ±0.004 eV)

### CO[C@@H]1CC[C@@H]1OC(F)(F)F

conformer,shape,energy above the lowest (eV)
1,C1-O2-C3-C4 -175°; C5-C6-O7-C8 84°; C6-O7-C8-F9 -58°,0.000
2,C1-O2-C3-C4 -177°; C5-C6-O7-C8 153°; C6-O7-C8-F9 175°,0.000
3,C1-O2-C3-C4 -175°; C5-C6-O7-C8 77°; C6-O7-C8-F9 60°,0.001
4,C1-O2-C3-C4 -83°; C5-C6-O7-C8 80°; C6-O7-C8-F9 -60°,0.051
5,C1-O2-C3-C4 -159°; C5-C6-O7-C8 -178°; C6-O7-C8-F9 -7°,0.106

### CO[C@@H]1CC[C@@H]1[S@](C)=O

conformer,shape,energy above the lowest (eV)
1,C1-O2-C3-C4 -70°; C5-C6-S7-C8 -180°,0.000
2,C1-O2-C3-C4 -69°; C5-C6-S7-C8 80°,0.040
3,C1-O2-C3-C4 -159°; C5-C6-S7-C8 -177°,0.063
4,C1-O2-C3-C4 -80°; C5-C6-S7-C8 -170°,0.101

### CO[C@@H]1CC[C@H]1[S@@](C)=O

conformer,shape,energy above the lowest (eV)
1,C1-O2-C3-C4 -178°; C5-C6-S7-C8 -64°,0.000
2,C1-O2-C3-C4 -76°; C5-C6-S7-C8 -68°,0.007
3,C1-O2-C3-C4 -72°; C5-C6-S7-C8 177°,0.056
4,C1-O2-C3-C4 50°; C5-C6-S7-C8 173°,0.125